Conformers (computed, gas phase, atoms numbered as in the SMILES, hydrogens last, machine-learned potential, ±0.1 kcal/mol)

C#CC[C@H]1CC[C@H](S)C1=O:

| conformer | shape | relative energy (kcal/mol) |
| --- | --- | --- |
| 1 | C2-C3-C4-C5 -55°; C6-C7-S8-H20 -153° | 0.00 |
| 2 | C2-C3-C4-C5 63°; C6-C7-S8-H20 -162° | 0.26 |
| 3 | C2-C3-C4-C5 -53°; C6-C7-S8-H20 -168° | 0.41 |
| 4 | C2-C3-C4-C5 65°; C6-C7-S8-H20 -167° | 0.72 |
| 5 | C2-C3-C4-C5 -56°; C6-C7-S8-H20 56° | 1.62 |

C#CC[C@H]1CC[C@@H](S)C1=O:

| conformer | shape | relative energy (kcal/mol) |
| --- | --- | --- |
| 1 | C2-C3-C4-C5 65°; C6-C7-S8-H20 165° | 0.00 |
| 2 | C2-C3-C4-C5 -55°; C6-C7-S8-H20 161° | 0.67 |
| 3 | C2-C3-C4-C5 66°; C6-C7-S8-H20 149° | 1.23 |
| 4 | C2-C3-C4-C5 -52°; C6-C7-S8-H20 144° | 1.54 |
| 5 | C2-C3-C4-C5 163°; C6-C7-S8-H20 163° | 2.51 |

C#CC[C@H]1CC[C@H](c2cccs2)C1=O:

| conformer | shape | relative energy (kcal/mol) |
| --- | --- | --- |
| 1 | C2-C3-C4-C5 -56°; C6-C7-C8-C9 140° | 0.00 |
| 2 | C2-C3-C4-C5 -55°; C6-C7-C8-C9 -148° | 0.06 |
| 3 | C2-C3-C4-C5 65°; C6-C7-C8-C9 -144° | 0.17 |
| 4 | C2-C3-C4-C5 67°; C6-C7-C8-C9 -146° | 0.93 |
| 5 | C2-C3-C4-C5 -52°; C6-C7-C8-C9 140° | 1.56 |

C=C(C)[C@H]1CC[C@H](Br)C1=O:

| conformer | shape | relative energy (kcal/mol) |
| --- | --- | --- |
| 1 | C1-C2-C4-C5 -12° | 0.00 |
| 2 | C1-C2-C4-C5 125° | 0.65 |
| 3 | C1-C2-C4-C5 -9° | 0.98 |
| 4 | C1-C2-C4-C5 -118° | 1.83 |

C=C(C)[C@H]1CC[C@@H](C#CC)C1=O:

| conformer | shape | relative energy (kcal/mol) |
| --- | --- | --- |
| 1 | C1-C2-C4-C5 115° | 0.00 |
| 2 | C1-C2-C4-C5 -8° | 0.55 |
| 3 | C1-C2-C4-C5 -10° | 0.61 |
| 4 | C1-C2-C4-C5 -10° | 0.62 |
| 5 | C1-C2-C4-C5 -102° | 1.11 |

C=C(C)[C@H]1CC[C@H]([C@H]2CO2)C1=O:

| conformer | shape | relative energy (kcal/mol) |
| --- | --- | --- |
| 1 | C1-C2-C4-C5 -10°; C6-C7-C8-C9 -143° | 0.00 |
| 2 | C1-C2-C4-C5 -10°; C6-C7-C8-C9 -149° | 0.02 |
| 3 | C1-C2-C4-C5 126°; C6-C7-C8-C9 -150° | 0.99 |
| 4 | C1-C2-C4-C5 -102°; C6-C7-C8-C9 -149° | 1.04 |
| 5 | C1-C2-C4-C5 114°; C6-C7-C8-C9 -33° | 1.18 |